# Computed bonds broken and formed (gas phase, 298.15 K, bond dissociation enthalpies in kcal/mol, ±0.5 kcal/mol)

CCc1ccnc(S)c1 + bromine, BrBr -> hydrogen bromide, Br + Sc1cc(CCBr)ccn1: ΔH -10.4 kcal/mol
  broken: H-C in CCc1ccnc(S)c1 101.8, Br-Br in bromine, BrBr 46.0
  formed: H-Br in hydrogen bromide, Br 87.2, C-Br in Sc1cc(CCBr)ccn1 71.0

CCc1ccnc(SC)c1 + chloromethane, CCl -> methane, C + CSc1cc(C(C)Cl)ccn1: ΔH -5.3 kcal/mol
  broken: H-C in CCc1ccnc(SC)c1 88.3, C-Cl in chloromethane, CCl 83.6
  formed: H-C in methane, C 104.7, C-Cl in CSc1cc(C(C)Cl)ccn1 72.5

CCc1ccnc([N+](=O)[O-])c1 + ammonia, N -> Nc1ccnc([N+](=O)[O-])c1 + ethane, CC: ΔH 2.0 kcal/mol
  broken: C-C in CCc1ccnc([N+](=O)[O-])c1 104.0, N-H in ammonia, N 107.2
  formed: C-N in Nc1ccnc([N+](=O)[O-])c1 108.2, C-H in ethane, CC 101.0

CN(C)c1cc(CO)ccn1 + water, O -> CN(C)c1cc(O)ccn1 + methanol, CO: ΔH 8.6 kcal/mol
  broken: C-C in CN(C)c1cc(CO)ccn1 98.5, O-H in water, O 118.6
  formed: C-O in CN(C)c1cc(O)ccn1 112.5, C-H in methanol, CO 96.0